**Calculated geometry and vibrations (gas phase, Å, at the energy minimum)**

CCO[C@@]12CCC[C@]1(F)N[C@@H](C(C)(C)C)CCN2, C14H27FN2O

45
CCO[C@@]12CCC[C@]1(F)N[C@@H](C(C)(C)C)CCN2 C14H27FN2O
C -1.795 4.263 -1.161
C -0.497 3.625 -0.725
O -0.820 2.447 -0.013
C 0.290 1.715 0.467
C 1.134 2.447 1.506
C 1.839 1.315 2.259
C 0.826 0.156 2.281
C -0.266 0.503 1.263
F -1.356 0.989 1.983
N -0.780 -0.605 0.514
C 0.149 -1.433 -0.257
C -0.317 -2.908 -0.233
C -1.744 -3.046 -0.761
C -0.276 -3.410 1.209
C 0.625 -3.766 -1.076
C 0.421 -0.903 -1.671
C 0.477 0.621 -1.730
N 1.160 1.210 -0.576
H -2.351 3.585 -1.807
H -2.411 4.493 -0.294
H -1.599 5.184 -1.708
H 0.122 3.390 -1.599
H 0.071 4.309 -0.086
H 1.832 3.157 1.061
H 0.455 2.992 2.162
H 2.735 1.019 1.718
H 2.138 1.616 3.261
H 0.327 0.072 3.244
H 1.293 -0.802 2.074
H -1.554 -0.278 -0.051
H 1.103 -1.404 0.268
H -2.050 -4.092 -0.731
H -1.832 -2.709 -1.795
H -2.442 -2.477 -0.148
H 0.744 -3.385 1.599
H -0.628 -4.442 1.260
H -0.905 -2.794 1.849
H 0.560 -3.523 -2.137
H 1.662 -3.636 -0.759
H 0.370 -4.820 -0.961
H -0.349 -1.243 -2.369
H 1.369 -1.318 -2.019
H -0.535 1.026 -1.808
H 1.007 0.923 -2.634
H 1.796 1.937 -0.866

Vibrational wavenumbers, cm⁻¹: 31, 53, 70, 93, 102, 119, 151, 172, 203, 222, 236, 251, 267, 268, 284, 290, 297, 314, 341, 352, 366, 370, 381, 399, 443, 476, 480, 518, 540, 571, 582, 623, 667, 694, 738, 771, 793, 813, 827, 843, 868, 913, 922, 944, 946, 950, 954, 959, 973, 1006, 1018, 1038, 1046, 1053, 1058, 1097, 1112, 1128, 1145, 1160, 1167, 1179, 1189, 1196, 1212, 1231, 1240, 1263, 1274, 1275, 1290, 1297, 1309, 1320, 1343, 1346, 1356, 1362, 1385, 1391, 1396, 1400, 1402, 1416, 1425, 1430, 1477, 1483, 1485, 1491, 1492, 1494, 1497, 1498, 1507, 1508, 1509, 1512, 1516, 1517, 1529, 1534, 2991, 3021, 3024, 3026, 3030, 3030, 3037, 3048, 3051, 3069, 3071, 3081, 3088, 3090, 3094, 3098, 3100, 3102, 3110, 3113, 3119, 3125, 3128, 3136, 3146, 3523, 3560
Zero-point energy: 1067 kJ/mol
Entropy at 298.15 K (vibrations below 60 cm^-1 counted as 60): 571.4 J/(mol K)
Rotational constants (GHz): 0.680, 0.296, 0.262

CCO[C@@]12CCC[C@]1(F)N[C@H](C(C)(C)C)CCN2, C14H27FN2O

45
CCO[C@@]12CCC[C@]1(F)N[C@H](C(C)(C)C)CCN2 C14H27FN2O
C 4.418 -0.655 2.154
C 3.693 0.336 1.276
O 2.610 -0.351 0.665
C 1.600 0.474 0.118
C 2.148 1.404 -0.964
C 2.570 0.440 -2.065
C 1.419 -0.575 -2.102
C 0.726 -0.509 -0.730
F 0.742 -1.787 -0.155
N -0.621 -0.041 -0.862
C -1.582 -0.409 0.193
C -3.019 -0.360 -0.387
C -4.021 -0.719 0.713
C -3.371 1.015 -0.954
C -3.162 -1.410 -1.495
C -1.404 0.448 1.441
C 0.017 0.480 1.992
N 0.953 1.222 1.157
H 3.756 -1.024 2.935
H 4.759 -1.505 1.566
H 5.283 -0.185 2.620
H 4.369 0.725 0.507
H 3.312 1.176 1.858
H 1.331 2.038 -1.314
H 2.943 2.045 -0.590
H 2.723 0.931 -3.024
H 3.499 -0.054 -1.784
H 1.754 -1.594 -2.281
H 0.704 -0.310 -2.883
H -0.974 -0.386 -1.743
H -1.414 -1.450 0.491
H -4.079 0.054 1.477
H -5.016 -0.832 0.282
H -3.754 -1.661 1.196
H -2.681 1.313 -1.742
H -4.379 0.991 -1.373
H -3.353 1.784 -0.182
H -2.592 -1.164 -2.392
H -2.838 -2.392 -1.146
H -4.205 -1.484 -1.801
H -1.717 1.476 1.239
H -2.059 0.059 2.222
H -0.003 0.940 2.982
H 0.411 -0.529 2.118
H 0.505 2.038 0.765

Vibrational wavenumbers, cm⁻¹: 23, 45, 52, 84, 106, 148, 154, 166, 201, 210, 226, 237, 250, 269, 280, 288, 315, 323, 338, 350, 365, 388, 393, 421, 437, 460, 484, 516, 522, 554, 578, 625, 660, 699, 762, 776, 797, 818, 829, 837, 865, 915, 923, 946, 950, 954, 961, 980, 992, 995, 1019, 1026, 1041, 1046, 1077, 1095, 1109, 1121, 1136, 1149, 1164, 1183, 1194, 1207, 1214, 1235, 1251, 1260, 1274, 1280, 1289, 1292, 1308, 1312, 1348, 1356, 1358, 1366, 1379, 1395, 1400, 1403, 1405, 1417, 1427, 1434, 1475, 1477, 1485, 1489, 1490, 1491, 1497, 1505, 1508, 1509, 1511, 1514, 1520, 1528, 1533, 1547, 2999, 3002, 3022, 3024, 3029, 3035, 3037, 3045, 3050, 3053, 3070, 3071, 3082, 3092, 3094, 3100, 3104, 3108, 3115, 3118, 3120, 3123, 3124, 3131, 3132, 3551, 3560
Zero-point energy: 1068 kJ/mol
Entropy at 298.15 K (vibrations below 60 cm^-1 counted as 60): 572.4 J/(mol K)
Rotational constants (GHz): 0.793, 0.274, 0.246

C=CCC/C(Cc1ccccc1)=N/C, C13H17N

31
C=CCC/C(Cc1ccccc1)=N/C C13H17N
C 0.201 -2.832 1.700
C 1.051 -2.430 0.756
C 0.861 -2.654 -0.712
C 0.709 -1.339 -1.472
C -0.604 -0.631 -1.233
C -0.563 0.864 -1.463
C 0.083 1.603 -0.311
C 0.830 2.757 -0.549
C 1.407 3.462 0.501
C 1.248 3.017 1.809
C 0.513 1.864 2.056
C -0.066 1.161 1.004
N -1.615 -1.310 -0.869
C -2.885 -0.644 -0.627
H 0.390 -2.638 2.746
H -0.707 -3.359 1.440
H 1.944 -1.884 1.047
H -0.017 -3.273 -0.882
H 1.731 -3.182 -1.111
H 1.522 -0.656 -1.209
H 0.797 -1.513 -2.549
H -1.563 1.257 -1.643
H 0.019 1.053 -2.368
H 0.961 3.105 -1.566
H 1.984 4.353 0.297
H 1.699 3.561 2.627
H 0.391 1.505 3.069
H -0.618 0.252 1.206
H -2.786 0.355 -0.198
H -3.450 -0.568 -1.558
H -3.467 -1.254 0.060

Vibrational wavenumbers, cm⁻¹: 11, 22, 41, 52, 76, 94, 119, 198, 208, 256, 274, 326, 388, 412, 417, 452, 465, 483, 588, 623, 631, 658, 709, 737, 796, 812, 860, 861, 912, 925, 936, 948, 979, 990, 1006, 1018, 1019, 1049, 1052, 1055, 1103, 1112, 1129, 1155, 1168, 1173, 1204, 1216, 1239, 1256, 1271, 1297, 1324, 1339, 1359, 1369, 1403, 1436, 1454, 1471, 1478, 1485, 1487, 1496, 1530, 1534, 1631, 1652, 1694, 1727, 3016, 3017, 3039, 3045, 3056, 3085, 3094, 3109, 3118, 3132, 3146, 3169, 3178, 3187, 3195, 3207, 3234
Zero-point energy: 704 kJ/mol
Entropy at 298.15 K (vibrations below 60 cm^-1 counted as 60): 504.8 J/(mol K)
Rotational constants (GHz): 0.972, 0.470, 0.411

C=CCC/C(Cc1ccccc1)=N\C, C13H17N

31
C=CCC/C(Cc1ccccc1)=N\C C13H17N
C 2.141 -3.298 0.303
C 1.347 -2.323 0.744
C 0.750 -1.262 -0.124
C -0.785 -1.323 -0.112
C -1.413 -0.241 -0.964
C -1.960 0.957 -0.221
C -0.866 1.680 0.524
C 0.075 2.427 -0.186
C 1.128 3.050 0.472
C 1.256 2.931 1.853
C 0.323 2.193 2.570
C -0.733 1.573 1.906
N -1.490 -0.227 -2.235
C -0.969 -1.335 -3.013
H 2.414 -3.365 -0.742
H 2.542 -4.047 0.971
H 1.092 -2.283 1.799
H 1.117 -1.373 -1.146
H 1.063 -0.276 0.226
H -1.134 -1.212 0.916
H -1.107 -2.308 -0.452
H -2.430 1.613 -0.951
H -2.720 0.622 0.487
H -0.018 2.506 -1.262
H 1.848 3.627 -0.091
H 2.075 3.415 2.366
H 0.411 2.104 3.643
H -1.461 1.002 2.469
H -1.713 -1.610 -3.758
H -0.700 -2.224 -2.439
H -0.085 -0.995 -3.554

Vibrational wavenumbers, cm⁻¹: 32, 37, 50, 62, 78, 98, 148, 177, 224, 250, 271, 327, 373, 391, 411, 435, 476, 537, 589, 623, 630, 664, 714, 756, 789, 827, 858, 862, 922, 933, 935, 949, 990, 995, 1006, 1018, 1022, 1038, 1047, 1051, 1092, 1114, 1128, 1141, 1172, 1197, 1198, 1225, 1227, 1255, 1296, 1314, 1320, 1331, 1340, 1363, 1374, 1437, 1459, 1479, 1484, 1488, 1491, 1509, 1520, 1532, 1632, 1652, 1694, 1715, 3022, 3037, 3041, 3049, 3080, 3092, 3099, 3111, 3115, 3137, 3145, 3168, 3174, 3186, 3195, 3207, 3234
Zero-point energy: 705 kJ/mol
Entropy at 298.15 K (vibrations below 60 cm^-1 counted as 60): 503.6 J/(mol K)
Rotational constants (GHz): 0.835, 0.497, 0.374

O=C(c1ccccc1)c1ccc2ccccc2n1, C16H11NO

29
O=C(c1ccccc1)c1ccc2ccccc2n1 C16H11NO
O -2.769 -0.988 -1.209
C -1.860 -0.286 -0.802
C -1.869 1.185 -1.037
C -1.174 2.090 -0.234
C -1.289 3.456 -0.469
C -2.079 3.922 -1.513
C -2.772 3.022 -2.318
C -2.676 1.660 -2.074
C -0.730 -0.950 -0.061
C -0.999 -2.193 0.565
C 0.021 -2.840 1.201
C 1.314 -2.265 1.199
C 2.429 -2.873 1.823
C 3.660 -2.271 1.779
C 3.828 -1.036 1.111
C 2.765 -0.425 0.499
C 1.484 -1.027 0.532
N 0.454 -0.379 -0.083
H -0.551 1.732 0.570
H -0.757 4.154 0.162
H -2.157 4.984 -1.699
H -3.389 3.383 -3.128
H -3.220 0.946 -2.675
H -1.999 -2.595 0.515
H -0.141 -3.786 1.701
H 2.294 -3.819 2.330
H 4.509 -2.740 2.254
H 4.805 -0.576 1.083
H 2.868 0.516 -0.021

Vibrational wavenumbers, cm⁻¹: 30, 40, 62, 106, 161, 178, 197, 262, 268, 366, 396, 402, 410, 442, 481, 496, 529, 548, 604, 624, 629, 654, 694, 702, 728, 766, 782, 798, 817, 858, 861, 870, 890, 938, 951, 978, 981, 995, 1001, 1004, 1011, 1018, 1035, 1050, 1104, 1130, 1159, 1164, 1174, 1185, 1202, 1231, 1275, 1316, 1329, 1346, 1358, 1376, 1412, 1461, 1481, 1500, 1528, 1544, 1606, 1627, 1640, 1648, 1665, 1712, 3178, 3183, 3183, 3190, 3194, 3203, 3203, 3212, 3212, 3225, 3229
Zero-point energy: 592 kJ/mol
Entropy at 298.15 K (vibrations below 60 cm^-1 counted as 60): 482.7 J/(mol K)
Rotational constants (GHz): 0.982, 0.242, 0.201

CC(C)(C)[C@@H]1CCC[C@@H](S)[C@@H]2CCCN[C@@]2(CN)O1, C15H30N2OS

49
CC(C)(C)[C@@H]1CCC[C@@H](S)[C@@H]2CCCN[C@@]2(CN)O1 C15H30N2OS
C -2.039 2.878 -1.379
C -1.808 1.367 -1.452
C -2.973 0.689 -0.730
C -1.789 0.911 -2.910
C -0.483 1.005 -0.742
C 0.754 1.564 -1.467
C 1.983 1.886 -0.601
C 2.990 0.749 -0.375
C 2.350 -0.604 -0.086
S 3.608 -1.884 0.262
C 1.312 -0.519 1.047
C 1.694 -1.100 2.408
C 0.594 -0.763 3.409
C -0.754 -1.248 2.904
N -1.044 -0.687 1.583
C -0.054 -1.031 0.574
C -0.051 -2.523 0.225
N -1.396 -2.915 -0.191
O -0.416 -0.424 -0.664
H -2.036 3.220 -0.342
H -1.291 3.448 -1.928
H -3.012 3.121 -1.807
H -2.906 -0.395 -0.798
H -3.916 1.003 -1.180
H -2.987 0.964 0.325
H -1.042 1.451 -3.493
H -2.762 1.090 -3.369
H -1.572 -0.155 -2.977
H -0.544 1.411 0.272
H 0.460 2.491 -1.956
H 1.020 0.870 -2.269
H 1.640 2.284 0.357
H 2.531 2.704 -1.073
H 3.660 1.017 0.446
H 3.616 0.644 -1.264
H 1.829 -0.926 -0.985
H 4.201 -1.809 -0.935
H 1.144 0.543 1.238
H 1.827 -2.183 2.348
H 2.648 -0.683 2.732
H 0.806 -1.213 4.380
H 0.552 0.320 3.547
H -0.761 -2.347 2.899
H -1.548 -0.927 3.578
H -1.923 -1.073 1.257
H 0.215 -3.101 1.109
H 0.718 -2.710 -0.529
H -1.446 -3.917 -0.312
H -1.599 -2.493 -1.088

Vibrational wavenumbers, cm⁻¹: 61, 65, 87, 98, 129, 131, 140, 163, 191, 198, 212, 222, 242, 248, 262, 266, 284, 301, 305, 321, 324, 336, 368, 375, 379, 387, 434, 449, 456, 481, 498, 510, 542, 560, 611, 634, 719, 745, 792, 795, 844, 859, 879, 880, 894, 905, 917, 923, 942, 950, 953, 962, 964, 996, 1006, 1023, 1037, 1043, 1059, 1079, 1087, 1090, 1099, 1108, 1126, 1133, 1161, 1169, 1194, 1201, 1218, 1224, 1231, 1250, 1259, 1272, 1280, 1293, 1301, 1303, 1334, 1339, 1348, 1360, 1372, 1376, 1381, 1386, 1392, 1395, 1399, 1405, 1406, 1419, 1429, 1435, 1475, 1486, 1488, 1490, 1493, 1496, 1498, 1507, 1508, 1509, 1513, 1516, 1528, 1531, 1644, 2701, 2964, 3023, 3027, 3028, 3028, 3030, 3031, 3034, 3034, 3036, 3043, 3060, 3064, 3074, 3079, 3081, 3091, 3096, 3098, 3100, 3101, 3103, 3105, 3112, 3117, 3126, 3499, 3511, 3598
Zero-point energy: 1168 kJ/mol
Entropy at 298.15 K (vibrations below 60 cm^-1 counted as 60): 594.5 J/(mol K)
Rotational constants (GHz): 0.458, 0.289, 0.235